Relaxed molecules, calculated positions (Å). Atoms in the order of the SMILES, hydrogens last

atom x y z
C1 1.91 0.70 -1.07
C2 1.01 -0.29 -1.11
C3 -0.46 -0.12 -1.04
C4 -1.10 1.13 -0.49
C5 -1.18 -0.15 0.29
C6 -0.38 -0.27 1.57
C7 -0.02 -1.67 1.84
N8 0.26 -2.77 2.02
H9 1.61 1.73 -1.00
H10 2.97 0.49 -1.12
H11 1.36 -1.31 -1.19
H12 -1.00 -0.61 -1.84
H13 -0.44 1.90 -0.10
H14 -1.99 1.49 -0.97
H15 -2.13 -0.66 0.30
H16 -0.95 0.11 2.42
H17 0.54 0.31 1.49

Bonds of each atom but hydrogen, with their lengths:
C1: C2 1.34, H9 1.08, H10 1.08
C2: C1 1.34, C3 1.48, H11 1.08
C3: C2 1.48, C4 1.51, C5 1.51, H12 1.08
C4: C3 1.51, C5 1.50, H13 1.09, H14 1.07
C5: C3 1.51, C4 1.50, C6 1.51, H15 1.08
C6: C5 1.51, C7 1.47, H16 1.09, H17 1.09
C7: C6 1.47, N8 1.15
N8: C7 1.15

Double bond: C1=C2
Triple bond: C7#N8

SMILES: C=C[C@@H]1C[C@@H]1CC#N


atom x y z
F1 1.04 0.64 2.18
C2 -0.09 0.15 1.58
F3 -1.10 0.32 2.47
C4 -0.38 0.92 0.35
C5 -0.15 0.49 -0.90
C6 0.46 -0.80 -1.29
Cl7 -0.69 -1.76 -2.27
H8 0.05 -0.92 1.44
H9 -0.81 1.90 0.52
H10 -0.42 1.14 -1.72
H11 0.75 -1.42 -0.44
H12 1.34 -0.64 -1.91

Bonds of each atom but hydrogen, with their lengths:
F1: C2 1.37
C2: F1 1.37, F3 1.36, C4 1.48, H8 1.09
F3: C2 1.36
C4: C2 1.48, C5 1.34, H9 1.08
C5: C4 1.34, C6 1.48, H10 1.08
C6: C5 1.48, Cl7 1.79, H11 1.09, H12 1.09
Cl7: C6 1.79

Double bond: C4=C5

SMILES: FC(F)/C=C\CCl


atom x y z
C1 0.90 -2.04 -2.81
C2 0.84 -1.03 -1.93
C3 -0.33 -0.79 -1.12
C4 -0.49 0.16 -0.18
C5 -1.74 0.28 0.57
C6 -2.12 1.36 1.26
C7 0.65 1.07 0.17
O8 1.23 1.75 -0.64
C9 1.12 1.09 1.63
C10 0.99 -0.19 2.30
N11 0.89 -1.22 2.82
H12 1.79 -2.21 -3.41
H13 0.06 -2.71 -2.95
H14 1.69 -0.37 -1.81
H15 -1.17 -1.47 -1.28
H16 -2.40 -0.58 0.52
H17 -3.07 1.38 1.77
H18 -1.52 2.26 1.31
H19 0.54 1.83 2.17
H20 2.16 1.41 1.62

Bonds of each atom but hydrogen, with their lengths:
C1: C2 1.34, H12 1.09, H13 1.08
C2: C1 1.34, C3 1.44, H14 1.08
C3: C2 1.44, C4 1.35, H15 1.09
C4: C3 1.35, C5 1.46, C7 1.50
C5: C4 1.46, C6 1.34, H16 1.09
C6: C5 1.34, H17 1.08, H18 1.08
C7: C4 1.50, O8 1.21, C9 1.53
O8: C7 1.21
C9: C7 1.53, C10 1.45, H19 1.08, H20 1.09
C10: C9 1.45, N11 1.16
N11: C10 1.16

Double bonds: C1=C2, C3=C4, C5=C6, C7=O8
Triple bond: C10#N11

SMILES: C=C/C=C(/C=C)C(=O)CC#N